**Bond dissociation enthalpies, calculated (isolated molecules, 298.15 K, machine-learned potential, ±2 kJ/mol)**

CC(C)C(O)C(O)CF

bond	radicals formed	bond dissociation enthalpy (kJ/mol)
C-C	isopropyl radical (C[CH]C) + O[CH]C(O)CF	350.7
C-C	CC(C)[CH]O + O[CH]CF	351.2
C-C	methyl radical ([CH3]) + C[CH]C(O)C(O)CF	368.4
C-C	CC(C)C(O)[CH]O + [CH2]F	370.4
C-H	CC(C)C(O)[C](O)CF + hydrogen atom ([H])	391.7
C-H	CC(C)[C](O)C(O)CF + hydrogen atom ([H])	393.3
C-O	CC(C)[CH]C(O)CF + hydroxyl radical ([OH])	405.4
C-H	C[C](C)C(O)C(O)CF + hydrogen atom ([H])	406.8
C-O	CC(C)C(O)[CH]CF + hydroxyl radical ([OH])	406.8
C-H	CC(C)C(O)C(O)[CH]F + hydrogen atom ([H])	422.8
C-H	[CH2]C(C)C(O)C(O)CF + hydrogen atom ([H])	424.0
O-H	CC(C)C([O])C(O)CF + hydrogen atom ([H])	446.4
O-H	CC(C)C(O)C([O])CF + hydrogen atom ([H])	452.1
C-F	[CH2]C(O)C(O)C(C)C + fluorine atom ([F])	472.3

CN(C)N1C(=O)CC(=O)NC1=O

bond	radicals formed	bond dissociation enthalpy (kJ/mol)
C-N	methyl radical ([CH3]) + C[N]N1C(=O)CC(=O)NC1=O	315.9
N-N	C[N]C + O=C1CC(=O)NC(=O)[N]1	319.8
C-H	CN(C)N1C(=O)[CH]C(=O)NC1=O + hydrogen atom ([H])	383.1
C-H	[CH2]N(C)N1C(=O)CC(=O)NC1=O + hydrogen atom ([H])	397.5
N-H	CN(C)N1C(=O)CC(=O)[N]C1=O + hydrogen atom ([H])	494.1